Computed conformers of O=C(OCCl)[C@H](O)F (gas phase, atoms numbered as in the SMILES, hydrogens last, machine-learned potential, ±0.4 kJ/mol)

conformer: shape | energy above the lowest (kJ/mol)
1: O1-C2-O3-C4 0°; C2-O3-C4-Cl5 -84°; O1-C2-C6-O7 19°; C2-C6-O7-H12 -29°; hydrogen bond O7-H···O1 2.19 Å | 0.00
2: O1-C2-O3-C4 3°; C2-O3-C4-Cl5 83°; O1-C2-C6-O7 20°; C2-C6-O7-H12 -31°; hydrogen bond O7-H···O1 2.20 Å | 1.08
3: O1-C2-O3-C4 2°; C2-O3-C4-Cl5 -177°; O1-C2-C6-O7 21°; C2-C6-O7-H12 -31°; hydrogen bond O7-H···O1 2.20 Å | 6.77
4: O1-C2-O3-C4 -1°; C2-O3-C4-Cl5 178°; O1-C2-C6-O7 -138°; C2-C6-O7-H12 -47° | 12.87